**Acidities, calculated (isolated molecules, 298.15 K, from a machine-learned potential, ±0.03 eV)**

CC1(F)CCNC1:

ion formed,atom,deprotonation enthalpy (eV)
CC1(F)CC[N-]C1,N,16.724

CC1(N(CC(=O)O)c2c(C(F)F)cnnc2S)CCOCC(F)C1:

ion formed,atom,deprotonation enthalpy (eV)
CC1(N(CC(=O)O)c2c(C(F)F)cnnc2[S-])CCOCC(F)C1,S,13.897
CC1(N(CC(=O)[O-])c2c(C(F)F)cnnc2S)CCOCC(F)C1,O,14.105
CC1(N([CH-]C(=O)O)c2c(C(F)F)cnnc2S)CCOCC(F)C1,C,14.710